**Computed bonds broken and formed (isolated molecules, 298.15 K, bond dissociation enthalpies in kJ/mol, ±2 kJ/mol)**

CSCN=CCC#N + C → CCC=NCSC + C#N: ΔH 33.3 kJ/mol
  broken: C-C in CSCN=CCC#N 453.0, C-H in C 438.0
  formed: C-C in CCC=NCSC 329.4, C-H in C#N 528.3

C=CC(=C)c1ccncc1 + [H][H] → C=Cc1ccncc1 + C=C: ΔH -15.5 kJ/mol
  broken: C-C in C=CC(=C)c1ccncc1 445.0, H-H in [H][H] 435.4
  formed: C-H in C=Cc1ccncc1 433.8, C-H in C=C 462.1

c1ccc(On2ccnn2)cc1 + S → Sn1ccnn1 + Oc1ccccc1: ΔH -114.5 kJ/mol
  broken: N-O in c1ccc(On2ccnn2)cc1 160.4, S-H in S 380.5
  formed: N-S in Sn1ccnn1 288.8, O-H in Oc1ccccc1 366.6

N#CCNC(=O)NCCl + [H][H] → N#CCNC=O + NCCl: ΔH 2.1 kJ/mol
  broken: C-N in N#CCNC(=O)NCCl 399.6, H-H in [H][H] 435.4
  formed: C-H in N#CCNC=O 398.4, N-H in NCCl 434.5

C1NCC2CCSC2N1 + CCl → C + ClC1CC2CNCNC2S1: ΔH -16.6 kJ/mol
  broken: H-C in C1NCC2CCSC2N1 383.5, C-Cl in CCl 349.7
  formed: H-C in C 438.0, C-Cl in ClC1CC2CNCNC2S1 311.8